Computed conformers (gas phase, atoms numbered as in the SMILES, hydrogens last, ±0.004 eV)

**C1C[C@@H]2CC[C@@H]3NCN[C@H]3N[C@@H]2C1**

{"conformer": "1", "shape": "differs in other angles", "relative_energy_ev": 0.000}
{"conformer": "2", "shape": "differs in other angles", "relative_energy_ev": 0.056}
{"conformer": "3", "shape": "differs in other angles", "relative_energy_ev": 0.060}
{"conformer": "4", "shape": "differs in other angles", "relative_energy_ev": 0.103}
{"conformer": "5", "shape": "differs in other angles", "relative_energy_ev": 0.112}

**C1C[C@@H]2CC[C@H]3NCN[C@@H]3N[C@@H]2C1**

{"conformer": "1", "shape": "differs in other angles", "relative_energy_ev": 0.000}
{"conformer": "2", "shape": "differs in other angles", "relative_energy_ev": 0.044}
{"conformer": "3", "shape": "differs in other angles", "relative_energy_ev": 0.063}

**C1C[C@@H]2CC[C@@H]3NCOC[C@@]23CO1**

{"conformer": "1", "shape": "differs in other angles", "relative_energy_ev": 0.000}
{"conformer": "2", "shape": "differs in other angles", "relative_energy_ev": 0.172}
{"conformer": "3", "shape": "differs in other angles", "relative_energy_ev": 0.229}

**C1C[C@@H]2CC[C@@H]3NCOC[C@]23CO1**

{"conformer": "1", "shape": "C4 on C3 equatorial; C10 on C11 axial; C6 on C11 equatorial; C5 on C6 axial; C12 on C11 axial; C3 on C11 equatorial", "relative_energy_ev": 0.000}
{"conformer": "2", "shape": "differs in other angles", "relative_energy_ev": 0.115}
{"conformer": "3", "shape": "differs in other angles", "relative_energy_ev": 0.236}

**C1C[C@@H]2CC[C@H]3NCOC[C@]23CO1**

{"conformer": "1", "shape": "C4 on C3 equatorial; C10 on C11 axial; C6 on C11 equatorial; C5 on C6 equatorial; C12 on C11 axial; C3 on C11 equatorial", "relative_energy_ev": 0.000}
{"conformer": "2", "shape": "C4 on C3 equatorial; C10 on C11 axial; C6 on C11 equatorial; C5 on C6 equatorial; C12 on C11 axial; C3 on C11 equatorial", "relative_energy_ev": 0.130}
{"conformer": "3", "shape": "differs in other angles", "relative_energy_ev": 0.222}
{"conformer": "4", "shape": "differs in other angles", "relative_energy_ev": 0.290}

**C1C[C@@H]2CC[C@@H]3NCOC[C@@H]3O[C@@H]2CCN1**

{"conformer": "1", "shape": "C5 on C6 equatorial; O12 on C11 axial", "relative_energy_ev": 0.000}
{"conformer": "2", "shape": "differs in other angles", "relative_energy_ev": 0.184}
{"conformer": "3", "shape": "differs in other angles", "relative_energy_ev": 0.251}
{"conformer": "4", "shape": "C5 on C6 axial; O12 on C11 equatorial", "relative_energy_ev": 0.258}
{"conformer": "5", "shape": "C5 on C6 equatorial; O12 on C11 axial", "relative_energy_ev": 0.258}